# Conformers, calculated (isolated molecules, atoms numbered as in the SMILES, hydrogens last, from a machine-learned potential, ±0.4 kJ/mol)

## C=C(C)C(=C)/C=C\C1CCC1

{"conformer": "1", "shape": "C1-C2-C4-C5 -173°; C2-C4-C6-C7 -130°; C6-C7-C8-C9 -114°", "energy_above_the_lowest_kj_per_mol": 0.0}
{"conformer": "2", "shape": "C1-C2-C4-C5 -172°; C2-C4-C6-C7 -130°; C6-C7-C8-C9 146°", "energy_above_the_lowest_kj_per_mol": 4.9}
{"conformer": "3", "shape": "C1-C2-C4-C5 -46°; C2-C4-C6-C7 135°; C6-C7-C8-C9 -143°", "energy_above_the_lowest_kj_per_mol": 9.1}
{"conformer": "4", "shape": "C1-C2-C4-C5 -176°; C2-C4-C6-C7 -113°; C6-C7-C8-C9 85°", "energy_above_the_lowest_kj_per_mol": 13.3}

## C=C(C)C(=C)/C=C/CC(C)=O

{"conformer": "1", "shape": "C1-C2-C4-C5 -68°; C2-C4-C6-C7 -12°; C6-C7-C8-C9 113°; C7-C8-C9-C10 -78°", "energy_above_the_lowest_kj_per_mol": 0.0}
{"conformer": "2", "shape": "C1-C2-C4-C5 68°; C2-C4-C6-C7 12°; C6-C7-C8-C9 -114°; C7-C8-C9-C10 54°", "energy_above_the_lowest_kj_per_mol": 0.7}
{"conformer": "3", "shape": "C1-C2-C4-C5 -151°; C2-C4-C6-C7 23°; C6-C7-C8-C9 122°; C7-C8-C9-C10 -178°", "energy_above_the_lowest_kj_per_mol": 1.0}
{"conformer": "4", "shape": "C1-C2-C4-C5 -69°; C2-C4-C6-C7 -12°; C6-C7-C8-C9 20°; C7-C8-C9-C10 80°", "energy_above_the_lowest_kj_per_mol": 3.8}
{"conformer": "5", "shape": "C1-C2-C4-C5 46°; C2-C4-C6-C7 -138°; C6-C7-C8-C9 -125°; C7-C8-C9-C10 170°", "energy_above_the_lowest_kj_per_mol": 7.4}

## C=C(C)C(=C)/C=C\CC(C)=O

{"conformer": "1", "shape": "C1-C2-C4-C5 -174°; C2-C4-C6-C7 -120°; C6-C7-C8-C9 112°; C7-C8-C9-C10 -84°", "energy_above_the_lowest_kj_per_mol": 0.0}
{"conformer": "2", "shape": "C1-C2-C4-C5 -172°; C2-C4-C6-C7 -126°; C6-C7-C8-C9 -106°; C7-C8-C9-C10 175°", "energy_above_the_lowest_kj_per_mol": 0.8}
{"conformer": "3", "shape": "C1-C2-C4-C5 -172°; C2-C4-C6-C7 -131°; C6-C7-C8-C9 -107°; C7-C8-C9-C10 -79°", "energy_above_the_lowest_kj_per_mol": 1.0}
{"conformer": "4", "shape": "C1-C2-C4-C5 -176°; C2-C4-C6-C7 71°; C6-C7-C8-C9 -115°; C7-C8-C9-C10 166°", "energy_above_the_lowest_kj_per_mol": 2.2}
{"conformer": "5", "shape": "C1-C2-C4-C5 -56°; C2-C4-C6-C7 -29°; C6-C7-C8-C9 -103°; C7-C8-C9-C10 79°", "energy_above_the_lowest_kj_per_mol": 7.0}

## C=C(C)C(=C)/C=C/CCO

{"conformer": "1", "shape": "C1-C2-C4-C5 -172°; C2-C4-C6-C7 -135°; C6-C7-C8-C9 105°; C7-C8-C9-O10 -64°; C8-C9-O10-H24 48°", "energy_above_the_lowest_kj_per_mol": 0.0}
{"conformer": "2", "shape": "C1-C2-C4-C5 -69°; C2-C4-C6-C7 -12°; C6-C7-C8-C9 105°; C7-C8-C9-O10 -64°; C8-C9-O10-H24 52°", "energy_above_the_lowest_kj_per_mol": 1.2}
{"conformer": "3", "shape": "C1-C2-C4-C5 -68°; C2-C4-C6-C7 -12°; C6-C7-C8-C9 122°; C7-C8-C9-O10 65°; C8-C9-O10-H24 -175°", "energy_above_the_lowest_kj_per_mol": 7.2}
{"conformer": "4", "shape": "C1-C2-C4-C5 -68°; C2-C4-C6-C7 -13°; C6-C7-C8-C9 -118°; C7-C8-C9-O10 -177°; C8-C9-O10-H24 -179°", "energy_above_the_lowest_kj_per_mol": 7.5}
{"conformer": "5", "shape": "C1-C2-C4-C5 -47°; C2-C4-C6-C7 141°; C6-C7-C8-C9 -105°; C7-C8-C9-O10 64°; C8-C9-O10-H24 -49°", "energy_above_the_lowest_kj_per_mol": 8.6}

## C=C(C)C(=C)/C=C\NC(C)=O

{"conformer": "1", "shape": "C1-C2-C4-C5 -172°; C2-C4-C6-C7 -129°; C6-C7-N8-C9 178°; C7-N8-C9-C10 -178°", "energy_above_the_lowest_kj_per_mol": 0.0}
{"conformer": "2", "shape": "C1-C2-C4-C5 -172°; C2-C4-C6-C7 -127°; C6-C7-N8-C9 178°; C7-N8-C9-C10 -180°", "energy_above_the_lowest_kj_per_mol": 0.1}
{"conformer": "3", "shape": "C1-C2-C4-C5 -61°; C2-C4-C6-C7 -27°; C6-C7-N8-C9 177°; C7-N8-C9-C10 179°", "energy_above_the_lowest_kj_per_mol": 1.1}
{"conformer": "4", "shape": "C1-C2-C4-C5 164°; C2-C4-C6-C7 -51°; C6-C7-N8-C9 -178°; C7-N8-C9-C10 179°", "energy_above_the_lowest_kj_per_mol": 3.7}
{"conformer": "5", "shape": "C1-C2-C4-C5 -62°; C2-C4-C6-C7 -25°; C6-C7-N8-C9 175°; C7-N8-C9-C10 0°", "energy_above_the_lowest_kj_per_mol": 9.1}

## C=C(C)C(=C)/C=C/SC

{"conformer": "1", "shape": "C1-C2-C4-C5 -170°; C2-C4-C6-C7 -139°; C6-C7-S8-C9 -148°", "energy_above_the_lowest_kj_per_mol": 0.0}
{"conformer": "2", "shape": "C1-C2-C4-C5 71°; C2-C4-C6-C7 10°; C6-C7-S8-C9 -151°", "energy_above_the_lowest_kj_per_mol": 2.0}
{"conformer": "3", "shape": "C1-C2-C4-C5 -69°; C2-C4-C6-C7 -13°; C6-C7-S8-C9 -160°", "energy_above_the_lowest_kj_per_mol": 2.6}
{"conformer": "4", "shape": "C1-C2-C4-C5 -45°; C2-C4-C6-C7 145°; C6-C7-S8-C9 149°", "energy_above_the_lowest_kj_per_mol": 8.1}